Calculated positions (Å) and forces (eV/Å, ±0.009), a distorted molecule. Atoms in the order of the SMILES, hydrogens last

C[Si](C)(C)c1cc(-c2ccc(F)cc2)n[nH]1

Energy above the relaxed shape: 10.09 eV

Positions:
C1 -1.31 -3.83 -0.03
Si2 -2.03 -2.18 -0.45
C3 -2.55 -1.93 -2.21
C4 -3.15 -1.57 0.82
C5 -0.52 -0.99 -0.04
C6 -0.17 0.34 0.06
C7 1.14 0.62 0.02
C8 1.85 1.76 0.42
C9 3.13 1.77 0.34
C10 3.81 3.19 0.46
C11 3.12 4.16 0.58
F12 3.95 5.49 0.81
C13 1.72 4.26 0.65
C14 0.96 3.07 0.39
N15 1.77 -0.47 0.04
N16 0.75 -1.38 -0.16
H17 -0.46 -4.30 -0.76
H18 -2.20 -4.77 -0.03
H19 -0.85 -4.16 0.80
H20 -3.53 -2.58 -2.12
H21 -2.83 -0.98 -2.34
H22 -1.98 -2.20 -2.93
H23 -2.86 -1.78 2.16
H24 -3.44 -0.63 0.77
H25 -4.14 -2.21 0.65
H26 -1.08 1.06 0.10
H27 3.90 1.00 0.03
H28 4.84 3.15 0.34
H29 1.31 5.00 0.86
H30 -0.05 3.12 0.64
H31 1.17 -2.47 -0.41

Forces:
C1 -1.72 -4.35 -4.38
Si2 3.69 1.45 0.78
C3 -4.84 -3.21 6.24
C4 -1.77 -6.57 4.23
C5 1.46 0.08 -1.45
C6 -8.57 4.23 0.10
C7 -0.85 0.74 2.01
C8 -5.72 4.30 -1.77
C9 6.51 4.05 -0.25
C10 4.34 -12.56 -1.55
C11 -4.20 11.84 2.12
F12 -2.37 -2.81 -0.69
C13 4.72 -13.39 -3.93
C14 6.34 0.22 2.11
N15 0.46 -5.58 -1.88
N16 5.50 -7.87 -0.62
H17 -2.25 1.33 0.76
H18 2.10 2.67 -0.54
H19 1.28 0.29 3.64
H20 1.57 1.10 -0.95
H21 -1.33 4.01 -0.43
H22 3.80 -2.29 -4.51
H23 -0.59 0.48 -4.45
H24 -1.19 4.70 -0.34
H25 1.66 1.25 0.67
H26 1.98 -0.70 0.06
H27 -1.61 0.44 0.71
H28 1.51 0.37 0.10
H29 -6.40 12.01 3.07
H30 -1.61 -0.47 -0.12
H31 -1.89 4.23 1.26

Bond to hydrogen, length, relaxed length, force on H away from its neighbour:
C1–H17 1.22 1.09 -2.55
C1–H18 1.29 1.10 -3.38
C1–H19 1.00 1.09 3.50
C3–H20 1.18 1.10 -1.98
C3–H21 1.00 1.08 4.24
C3–H22 0.96 1.09 6.30
C4–H23 1.39 1.09 -4.50
C4–H24 0.98 1.10 4.85
C4–H25 1.19 1.09 -2.15
C6–H26 1.16 1.08 -1.98
C9–H27 1.13 1.08 -1.59
C10–H28 1.04 1.08 1.47
C13–H29 0.87 1.08 13.95
C14–H30 1.04 1.08 1.51
N16–H31 1.19 1.01 -4.79